## Calculated conformers (gas phase, atoms numbered as in the SMILES, hydrogens last, machine-learned potential, ±0.4 kJ/mol)

### O=C(/C=C(\O)[C@H]1CO1)CCl

conformer: shape | relative energy (kJ/mol)
1: O1-C2-C3-C4 0°; C3-C4-O5-H12 0°; C3-C4-C6-C7 -62°; O1-C2-C9-Cl10 -159°; hydrogen bond O5-H···O1 1.65 Å | 0.00
2: O1-C2-C3-C4 0°; C3-C4-O5-H12 0°; C3-C4-C6-C7 -64°; O1-C2-C9-Cl10 3°; hydrogen bond O5-H···O1 1.68 Å | 4.44

### O=C(O)[C@H](Cl)CS

1: O1-C2-O3-H8 -2°; O1-C2-C4-Cl5 99°; C2-C4-C6-S7 -67°; C4-C6-S7-H12 76° | 0.00
2: O1-C2-O3-H8 0°; O1-C2-C4-Cl5 -104°; C2-C4-C6-S7 -58°; C4-C6-S7-H12 -68° | 5.72
3: O1-C2-O3-H8 2°; O1-C2-C4-Cl5 -98°; C2-C4-C6-S7 -62°; C4-C6-S7-H12 76° | 5.75
4: O1-C2-O3-H8 -2°; O1-C2-C4-Cl5 105°; C2-C4-C6-S7 -172°; C4-C6-S7-H12 -65° | 6.62
5: O1-C2-O3-H8 2°; O1-C2-C4-Cl5 -112°; C2-C4-C6-S7 -171°; C4-C6-S7-H12 -66° | 8.86

### CC(C)CNC(=O)CN(C)C

1: C1-C2-C4-N5 -64°; C2-C4-N5-C6 -88°; C4-N5-C6-O7 -5°; N5-C6-C8-N9 -31°; C6-C8-N9-C10 -74° | 0.00
2: C1-C2-C4-N5 64°; C2-C4-N5-C6 -102°; C4-N5-C6-O7 0°; N5-C6-C8-N9 -24°; C6-C8-N9-C10 -77° | 0.63
3: C1-C2-C4-N5 -62°; C2-C4-N5-C6 -81°; C4-N5-C6-O7 -1°; N5-C6-C8-N9 23°; C6-C8-N9-C10 -160° | 0.64
4: C1-C2-C4-N5 61°; C2-C4-N5-C6 -103°; C4-N5-C6-O7 2°; N5-C6-C8-N9 25°; C6-C8-N9-C10 -161° | 1.62

### COC(=O)C(=O)C(=O)C(C)=O

1: C1-O2-C3-O4 1°; O2-C3-C5-O6 -19°; C3-C5-C7-O8 123°; C5-C7-C9-C10 167° | 0.00
2: C1-O2-C3-O4 -1°; O2-C3-C5-O6 170°; C3-C5-C7-O8 110°; C5-C7-C9-C10 -180° | 6.03
3: C1-O2-C3-O4 1°; O2-C3-C5-O6 -168°; C3-C5-C7-O8 -113°; C5-C7-C9-C10 -177° | 6.06

### C=CCSc1noc(N)n1

1: C1-C2-C3-S4 -115°; C2-C3-S4-C5 -76°; C3-S4-C5-N6 -1°; O7-C8-N9-H16 -164° | 0.00
2: C1-C2-C3-S4 113°; C2-C3-S4-C5 171°; C3-S4-C5-N6 0°; O7-C8-N9-H16 164° | 1.37
3: C1-C2-C3-S4 -114°; C2-C3-S4-C5 70°; C3-S4-C5-N6 -149°; O7-C8-N9-H16 -22° | 2.18
4: C1-C2-C3-S4 0°; C2-C3-S4-C5 180°; C3-S4-C5-N6 1°; O7-C8-N9-H16 164° | 4.98
5: C1-C2-C3-S4 115°; C2-C3-S4-C5 75°; C3-S4-C5-N6 -170°; O7-C8-N9-H16 -22° | 4.98

### O=C(O)CO[SiH2]C1CC1

1: O1-C2-O3-H10 -1°; O1-C2-C4-O5 -11°; C2-C4-O5-Si6 57°; C4-O5-Si6-C7 -109°; O5-Si6-C7-C8 -151° | 0.00
2: O1-C2-O3-H10 -180°; O1-C2-C4-O5 180°; C2-C4-O5-Si6 -179°; C4-O5-Si6-C7 57°; O5-Si6-C7-C8 -153°; hydrogen bond O3-H···O5 1.92 Å | 1.51
3: O1-C2-O3-H10 -1°; O1-C2-C4-O5 0°; C2-C4-O5-Si6 -86°; C4-O5-Si6-C7 51°; O5-Si6-C7-C8 -84° | 2.44
4: O1-C2-O3-H10 -180°; O1-C2-C4-O5 180°; C2-C4-O5-Si6 -178°; C4-O5-Si6-C7 -179°; O5-Si6-C7-C8 -150°; hydrogen bond O3-H···O5 1.91 Å | 3.54
5: O1-C2-O3-H10 -180°; O1-C2-C4-O5 180°; C2-C4-O5-Si6 177°; C4-O5-Si6-C7 -62°; O5-Si6-C7-C8 -143°; hydrogen bond O3-H···O5 1.91 Å | 4.44